Calculated conformers (gas phase, atoms numbered as in the SMILES, hydrogens last, ±0.1 kcal/mol)

O=C(N[C@@H]1CC[C@@H](CCC2CCC2)CC1)c1cccnn1:

conformer: shape, relative energy (kcal/mol)
1: O1-C2-N3-C4 2°; C2-N3-C4-C5 -153°; C6-C7-C8-C9 65°; C7-C8-C9-C10 -176°; C8-C9-C10-C11 175°; N3 on C4 equatorial; C8 on C7 equatorial, 0.00
2: O1-C2-N3-C4 4°; C2-N3-C4-C5 -153°; C6-C7-C8-C9 54°; C7-C8-C9-C10 69°; C8-C9-C10-C11 161°; N3 on C4 equatorial; C8 on C7 equatorial, 3.20
3: O1-C2-N3-C4 -1°; C2-N3-C4-C5 -76°; C6-C7-C8-C9 -67°; C7-C8-C9-C10 -63°; C8-C9-C10-C11 -176°, 5.18
4: O1-C2-N3-C4 0°; C2-N3-C4-C5 -78°; C6-C7-C8-C9 56°; C7-C8-C9-C10 178°; C8-C9-C10-C11 -67°, 5.29
5: O1-C2-N3-C4 1°; C2-N3-C4-C5 -159°; C6-C7-C8-C9 -54°; C7-C8-C9-C10 -59°; C8-C9-C10-C11 -71°, 5.42

C=CCCC=C=CC(C)(C)C:

1: C1-C2-C3-C4 -122°; C2-C3-C4-C5 65°; C3-C4-C5-C6 -122°; C6-C7-C8-C9 123°, 0.00
2: C1-C2-C3-C4 116°; C2-C3-C4-C5 -64°; C3-C4-C5-C6 -113°; C6-C7-C8-C9 -123°, 0.05
3: C1-C2-C3-C4 -1°; C2-C3-C4-C5 -179°; C3-C4-C5-C6 0°; C6-C7-C8-C9 123°, 0.07
4: C1-C2-C3-C4 -116°; C2-C3-C4-C5 -177°; C3-C4-C5-C6 -114°; C6-C7-C8-C9 -123°, 0.07
5: C1-C2-C3-C4 120°; C2-C3-C4-C5 -179°; C3-C4-C5-C6 -113°; C6-C7-C8-C9 -118°, 0.25